**Conformers, calculated (isolated molecules, atoms numbered as in the SMILES, hydrogens last, from a machine-learned potential, ±0.1 kcal/mol)**

C=CCCCN=[N+]=[N-]

conformer: shape | relative energy (kcal/mol)
1: C1-C2-C3-C4 116°; C2-C3-C4-C5 -64°; C3-C4-C5-N6 -63°; C4-C5-N6-N7 173° | 0.00
2: C1-C2-C3-C4 -113°; C2-C3-C4-C5 65°; C3-C4-C5-N6 60°; C4-C5-N6-N7 63° | 0.09
3: C1-C2-C3-C4 -118°; C2-C3-C4-C5 -178°; C3-C4-C5-N6 64°; C4-C5-N6-N7 -178° | 0.54
4: C1-C2-C3-C4 -118°; C2-C3-C4-C5 -177°; C3-C4-C5-N6 -63°; C4-C5-N6-N7 -180° | 0.62
5: C1-C2-C3-C4 -119°; C2-C3-C4-C5 64°; C3-C4-C5-N6 179°; C4-C5-N6-N7 180° | 0.70

CC(=O)C[C@H](C)N=[N+]=[N-]

1: C1-C2-C4-C5 -166°; C2-C4-C5-C6 -173°; C4-C5-N7-N8 -109° | 0.00
2: C1-C2-C4-C5 173°; C2-C4-C5-C6 -72°; C4-C5-N7-N8 -176° | 0.04
3: C1-C2-C4-C5 100°; C2-C4-C5-C6 62°; C4-C5-N7-N8 -176° | 1.18
4: C1-C2-C4-C5 175°; C2-C4-C5-C6 65°; C4-C5-N7-N8 104° | 1.61
5: C1-C2-C4-C5 -84°; C2-C4-C5-C6 -65°; C4-C5-N7-N8 65° | 1.86